## Dissociation curves, computed (isolated molecules, molecules kept rigid in the shapes that they have in contact, zero with the same shapes far apart, from a machine-learned potential, ±0.004 eV)

### CC[C@@H](Cl)C#N and CCl, C···Cl

| distance (Å) | interaction energy (eV) |
| --- | --- |
| 3.06 | -0.128 |
| 3.26 | -0.200 |
| 3.46 | -0.217 |
| 3.66 | -0.207 |
| 3.86 | -0.185 |
| 4.16 | -0.149 |
| 4.46 | -0.117 |
| 4.96 | -0.078 |
| 5.46 | -0.053 |
| 6.46 | -0.027 |
| 7.46 | -0.016 |
| 9.46 | -0.006 |

### C[C@@H](N)CC=O and CF, C···F

| distance (Å) | interaction energy (eV) |
| --- | --- |
| 2.56 | -0.074 |
| 2.76 | -0.149 |
| 2.96 | -0.165 |
| 3.16 | -0.156 |
| 3.36 | -0.138 |
| 3.66 | -0.108 |
| 3.96 | -0.083 |
| 4.46 | -0.054 |
| 4.96 | -0.036 |
| 5.96 | -0.018 |
| 6.96 | -0.010 |
| 8.96 | -0.004 |

### O=C(O)OCS and Oc1ccccc1, H···O

| distance (Å) | interaction energy (eV) |
| --- | --- |
| 1.40 | -0.066 |
| 1.60 | -0.321 |
| 1.80 | -0.374 |
| 2.00 | -0.347 |
| 2.20 | -0.295 |
| 2.50 | -0.216 |
| 2.80 | -0.154 |
| 3.30 | -0.088 |
| 3.80 | -0.052 |
| 4.80 | -0.021 |
| 5.80 | -0.009 |
| 7.80 | -0.003 |

### C=C(C)CCl and C#C, Cl···C

| distance (Å) | interaction energy (eV) |
| --- | --- |
| 3.23 | -0.069 |
| 3.43 | -0.118 |
| 3.63 | -0.128 |
| 3.83 | -0.122 |
| 4.03 | -0.109 |
| 4.33 | -0.086 |
| 4.63 | -0.066 |
| 5.13 | -0.042 |
| 5.63 | -0.026 |
| 6.63 | -0.011 |
| 7.63 | -0.005 |
| 9.63 | -0.001 |